Acidities, calculated (isolated molecules, 298.15 K, from a machine-learned potential, ±2 kJ/mol):

N#CCN1C(=O)CC(=O)NC1=O:

ion formed: atom; deprotonation enthalpy (kJ/mol)
- N#CCn1c(=O)[cH-]c(=O)[nH]c1=O: C; 1327.8
- N#CCN1C(=O)CC(=O)[N-]C1=O: N; 1366.5
- N#C[CH-]N1C(=O)CC(=O)NC1=O: C; 1490.7

N#Cc1ccc(N2C(=O)CC(=O)NC2=O)cc1:

- N#Cc1ccc(-n2c(=O)[cH-]c(=O)[nH]c2=O)cc1: C; 1324.5
- N#Cc1ccc(N2C(=O)CC(=O)[N-]C2=O)cc1: N; 1362.4

NC(=O)N1C(=O)CC(=O)NC1=O:

- NC(=O)n1c(=O)[cH-]c(=O)[nH]c1=O: C; 1333.7
- NC(=O)N1C(=O)CC(=O)[N-]C1=O: N; 1370.5

NCN1C(=O)CC(=O)NC1=O:

- NCn1c(=O)[cH-]c(=O)[nH]c1=O: C; 1357.2
- NCN1C(=O)CC(=O)[N-]C1=O: N; 1394.9

Nc1ccc(N2C(=O)CC(=O)NC2=O)cc1:

- Nc1ccc(-n2c(=O)[cH-]c(=O)[nH]c2=O)cc1: C; 1366.2
- Nc1ccc(N2C(=O)CC(=O)[N-]C2=O)cc1: N; 1402.2
- [NH-]c1ccc(N2C(=O)CC(=O)NC2=O)cc1: N; 1497.6

O=C(O)CN1C(=O)CC(=O)NC1=O:

- O=C(O)Cn1c(=O)[cH-]c(=O)[nH]c1=O: C; 1317.8
- O=C(O)CN1C(=O)CC(=O)[N-]C1=O: N; 1357.0
- O=C([O-])CN1C(=O)CC(=O)NC1=O: O; 1379.8
- O=C(O)[CH-]N1C(=O)CC(=O)NC1=O: C; 1487.4

O=C1CC(=O)N(B(O)O)C(=O)N1:

- O=c1[cH-]c(=O)n(B(O)O)c(=O)[nH]1: C; 1308.1
- O=C1CC(=O)N(B(O)O)C(=O)[N-]1: N; 1354.1
- O=C1CC(=O)N(B([O-])O)C(=O)N1: O; 1454.9

O=C1CC(=O)N(Br)C(=O)N1:

- O=c1[cH-]c(=O)n(Br)c(=O)[nH]1: C; 1344.3
- O=C1CC(=O)N(Br)C(=O)[N-]1: N; 1375.2